# Reaction enthalpies from bond strengths (computed, isolated molecules, 298.15 K, bond dissociation enthalpies in kJ/mol, from a machine-learned potential, ±2 kJ/mol)

NC(O)(CS)c1ccncc1 + ClCl (chlorine) → Cl (hydrogen chloride) + NC(O)(CS)c1ccnc(Cl)c1: ΔH -130.6 kJ/mol
  broken: H-C in NC(O)(CS)c1ccncc1 448.1, Cl-Cl in ClCl (chlorine) 242.0
  formed: H-Cl in Cl (hydrogen chloride) 431.1, C-Cl in NC(O)(CS)c1ccnc(Cl)c1 389.6

Oc1ccnc(Cc2ccccc2)c1 + CCl (chloromethane) → CO (methanol) + Clc1ccnc(Cc2ccccc2)c1: ΔH 34.1 kJ/mol
  broken: O-C in Oc1ccnc(Cc2ccccc2)c1 470.7, C-Cl in CCl (chloromethane) 349.7
  formed: O-C in CO (methanol) 384.1, C-Cl in Clc1ccnc(Cc2ccccc2)c1 402.2